Relaxed molecules, calculated positions (Å). Atoms in no particular order

atom x y z
C1 0.158 1.429 1.691
F2 0.779 -0.796 -2.716
C3 0.462 -0.887 -0.399
H4 1.096 1.653 1.183
H5 -0.065 2.266 2.352
C6 -0.970 1.188 0.691
H7 -0.250 -2.290 -1.909
C8 0.605 -1.660 -1.673
H9 -1.140 2.086 0.081
H10 -1.927 1.058 1.208
H11 -1.729 -0.220 -1.061
B12 -0.815 0.019 -0.327
F13 1.710 -2.458 -1.648
H14 0.370 -1.603 0.428
H15 0.327 0.552 2.315
H16 1.388 -0.338 -0.214

Bonds of each atom but hydrogen, with their lengths:
C1: H4 1.090, H5 1.090, C6 1.527, H15 1.090
F2: C8 1.366
C3: C8 1.497, B12 1.567, H14 1.098, H16 1.092
C6: C1 1.527, H9 1.099, H10 1.095, B12 1.558
C8: F2 1.366, C3 1.497, H7 1.088, F13 1.363
B12: C3 1.567, C6 1.558, H11 1.196
F13: C8 1.363

SMILES: CCBCC(F)F

Atoms in the order of the SMILES: C1, C6, B12, C3, C8, F2, F13


atom x y z
C1 -1.512 0.593 -0.301
S2 -0.550 2.104 -0.456
O3 -1.493 3.174 -0.599
O4 0.459 1.884 -1.451
H5 -0.506 2.389 1.881
H6 -0.209 -0.692 -1.958
C7 0.245 2.230 1.113
C8 0.815 -2.097 -0.737
H9 0.908 3.090 1.042
H10 0.813 1.321 1.287
H11 1.313 -2.514 -1.601
H12 -2.252 0.757 0.479
C13 1.122 -2.664 0.612
O14 -0.735 -0.507 0.053
C15 -0.029 -1.099 -0.974
H16 2.184 -2.569 0.839
H17 0.557 -2.156 1.390
H18 -2.011 0.482 -1.269
H19 0.878 -3.725 0.652

Bonds of each atom but hydrogen, with their lengths:
C1: S2 1.798, H12 1.088, O14 1.392, H18 1.095
S2: C1 1.798, O3 1.433, O4 1.434, C7 1.763
O3: S2 1.433
O4: S2 1.434
C7: S2 1.763, H5 1.086, H9 1.088, H10 1.086
C8: H11 1.081, C13 1.495, C15 1.328
C13: C8 1.495, H16 1.090, H17 1.087, H19 1.089
O14: C1 1.392, C15 1.380
C15: H6 1.080, C8 1.328, O14 1.380

Double bonds: S2=O3, S2=O4, C8=C15

SMILES: C/C=C\OCS(C)(=O)=O

Atoms in the order of the SMILES: C13, C8, C15, O14, C1, S2, C7, O4, O3